**Calculated bond dissociation enthalpies of CC(C)(C)C1CN(C(F)(F)F)CCO1 (isolated molecules, 298.15 K, ±2 kJ/mol)**

bond: radicals formed | bond dissociation enthalpy (kJ/mol)
- C-F: CC(C)(C)C1CN([C](F)F)CCO1 + [F] | 517.3
- C-H: [CH2]C(C)(C)C1CN(C(F)(F)F)CCO1 + [H] | 419.9
- C-H: CC(C)(C)C1CN(C(F)(F)F)C[CH]O1 + [H] | 406.7
- C-N: CC(C)(C)C1C[N]CCO1 + F[C](F)F | 394.6
- C-H: CC(C)(C)[C]1CN(C(F)(F)F)CCO1 + [H] | 393.8
- C-H: CC(C)(C)C1CN(C(F)(F)F)[CH]CO1 + [H] | 393.2
- C-H: CC(C)(C)C1[CH]N(C(F)(F)F)CCO1 + [H] | 390.8
- C-C: [CH3] + C[C](C)C1CN(C(F)(F)F)CCO1 | 355.5
- C-C: C[C](C)C + FC(F)(F)N1C[CH]OCC1 | 349.7